# Electron affinities of radicals (calculated, gas phase, 298.15 K, machine-learned potential, ±0.5 kcal/mol)

radical: anion, electron affinity (kcal/mol)
CC(C)(C)C1C[N]1: CC(C)(C)C1C[N-]1, 22.0
C=CSC(C=C)C[NH]: C=CSC(C=C)C[NH-], 27.3
CN(CN)C(=O)[CH]S: CN(CN)C(=O)[CH-]S, 36.6
CN(C[NH])C(=O)CS: CN(C[NH-])C(=O)CS, 41.1
C[CH]C(=O)C=CCl: C[CH-]C(=O)C=CCl, 48.5
CN(CN)C(=O)C[S]: CN(CN)C(=O)C[S-], 61.1